A distorted molecule: computed positions (Å), displacements from the relaxed shape (Å), forces (eV/Å, ±0.009) and work on the way back, half of force times distance (eV); atoms in the order of the SMILES, hydrogens last

CC(C)(C)[C@H]1CC[C@@H]1[SiH3]

atom	x (Å)	y (Å)	z (Å)	dx (Å)	dy (Å)	dz (Å)	Fx (eV/Å)	Fy (eV/Å)	Fz (eV/Å)	work (eV)
C1	0.432	-0.055	2.149	-0.027	0.083	0.098	1.963	-3.685	-5.765	0.462
C2	0.424	0.784	0.793	0.059	-0.004	-0.048	-2.622	0.865	2.721	0.144
C3	1.573	1.744	0.744	-0.023	0.050	-0.065	2.571	-4.355	6.209	0.340
C4	-0.868	1.640	0.975	0.024	-0.006	0.006	-0.834	0.445	0.540	0.010
C5	0.270	0.007	-0.513	-0.043	-0.015	-0.032	0.951	2.769	2.048	0.074
C6	1.419	-0.832	-0.900	-0.025	0.122	-0.028	1.358	-4.392	2.656	0.322
C7	0.369	-1.761	-1.489	-0.018	0.069	0.086	0.873	-3.345	-5.078	0.342
C8	-0.718	-1.079	-0.733	-0.008	0.055	-0.017	-1.989	-2.026	2.203	0.066
Si9	-2.389	-0.775	-1.569	-0.041	0.023	-0.029	-0.005	-0.002	0.905	0.013
H10	1.312	-0.796	2.001	-0.031	-0.021	-0.008	-1.011	1.062	0.641	-0.002
H11	-0.415	-0.735	2.030	0.004	0.042	-0.107	-0.245	0.441	1.030	0.046
H12	0.603	0.458	3.007	0.080	0.002	0.044	-0.138	1.640	2.343	-0.048
H13	1.522	2.369	0.006	-0.031	-0.009	0.047	-0.034	3.719	-4.253	0.116
H14	2.536	1.136	0.778	0.024	0.029	0.053	-0.890	0.686	-0.835	0.023
H15	1.720	2.250	1.758	0.060	-0.040	0.037	-0.760	-0.130	-1.383	0.046
H16	-0.982	2.276	0.090	0.002	-0.056	-0.036	-0.137	0.226	0.239	0.011
H17	-1.817	1.056	1.072	-0.027	0.029	0.070	0.850	0.026	-0.298	0.022
H18	-0.893	2.278	1.921	-0.032	0.040	0.036	0.506	-0.644	-1.271	0.044
H19	0.124	0.754	-1.249	-0.075	-0.004	0.036	-0.162	0.986	-1.006	0.014
H20	1.801	-1.477	0.064	-0.043	-0.012	0.060	-0.520	1.889	-1.968	0.059
H21	2.274	-0.578	-1.492	0.006	-0.011	-0.024	0.211	0.596	-0.218	0.000
H22	0.326	-1.550	-2.657	0.031	0.019	-0.028	-0.247	-0.136	2.053	0.034
H23	0.468	-2.944	-1.518	-0.009	-0.034	-0.033	-0.097	2.364	0.585	0.049
H24	-0.859	-1.690	0.255	-0.011	0.008	0.046	-0.016	1.080	-1.542	0.031
H25	-3.033	-2.057	-1.916	-0.070	0.009	0.073	0.134	-0.046	-0.189	0.012
H26	-2.173	0.061	-2.774	-0.057	0.006	-0.047	-0.077	-0.028	0.085	0.000
H27	-3.348	-0.141	-0.591	-0.044	-0.031	0.057	0.367	-0.003	-0.458	0.021

Sum of the work: 2.251 eV. Energy above the relaxed shape: 2.255 eV